# Bonds broken and formed, computed (gas phase, 298.15 K, bond dissociation enthalpies in kJ/mol, from a machine-learned potential, ±1.8 kJ/mol)

C=CC(N)=O + hydrogen sulfide, S → C=C(S)C(N)=O + hydrogen, [H][H]: ΔH 46 kJ/mol
  broken: C-H in C=CC(N)=O 460, S-H in hydrogen sulfide, S 380
  formed: C-S in C=C(S)C(N)=O 359, H-H in hydrogen, [H][H] 435